**Enthalpies of isomers, computed (isolated molecules, 298.15 K, ±1.3 kJ/mol)**

**C14H16**

isomer: ΔH relative to the lowest isomer listed (kJ/mol)
C#C[C@H]1CCC[C@@H](c2ccccc2)C1: 0.0
C#C[C@H]1CCC[C@H](c2ccccc2)C1: 0.6

**C17H22N3O2P**

CP(C)[C@H]1CC[C@](C(=O)c2ccccc2)([C@@H](O)c2ncn[nH]2)C1: 0.0
CP(C)[C@H]1CC[C@](C(=O)c2ccccc2)([C@H](O)c2ncn[nH]2)C1: 6.3
CP(C)[C@H]1CC[C@@](C(=O)c2ccccc2)([C@@H](O)c2ncn[nH]2)C1: 8.3
CP(C)[C@H]1CC[C@@](C(=O)c2ccccc2)([C@H](O)c2ncn[nH]2)C1: 12.0

**C4H9N5S**

C[C@H](CNN)c1nnsn1: 0.0
CCN(C)Nc1nnns1: 60.9

**C9H11BrN6O5S**

C[C@H](NC(=O)CBr)n1nnnc1C(=O)O[C@H](C#N)S(C)(=O)=O: 0.0
C[C@H](NC(=O)CBr)n1nnnc1C(=O)O[C@@H](C#N)S(C)(=O)=O: 4.4

**C15H18O2**

C=CO[C@H](/C=C/C(=C)C)c1ccc(OC)cc1: 0.0
C=CO[C@H](/C=C\C(=C)C)c1ccc(OC)cc1: 15.7

**C16H29N5**

CC(C)[C@H]1[C@H](N)CC[C@]1(C)/N=C/c1n[nH]nc1C(C)(C)C: 0.0
CC(C)[C@H]1[C@@H](N)CC[C@]1(C)/N=C/c1n[nH]nc1C(C)(C)C: 7.1
CC(C)[C@H]1[C@H](N)CC[C@]1(C)/N=C\c1n[nH]nc1C(C)(C)C: 36.1
CC(C)[C@H]1[C@H](N)CC[C@@]1(C)/N=C\c1n[nH]nc1C(C)(C)C: 37.1